## Enthalpies of isomers of C5H10O2S, computed (gas phase, 298.15 K, machine-learned potential, ±0.18 kcal/mol)

isomer: ΔH relative to the lowest isomer listed (kcal/mol)
CC/C=C/S(C)(=O)=O: 0.0
CC/C=C\S(C)(=O)=O: 2.8